## Computed heats of reaction (isolated molecules, 298.15 K, from a machine-learned potential, ±0.03 eV)

reaction	heat of reaction (eV)	ΔG (eV)
CC(C)(C)C(Cl)N=CCS + hydrogen chloride, Cl → CC(C)(C)CN=CCS + chlorine, ClCl	1.386	1.347
isobutane, CC(C)C + CCN=CCS → CC(C)(C)CN=CCS + methane, C	-0.247	-0.153
ethane, CC + CC(C)CN=CCS → CC(C)(C)CN=CCS + methane, C	-0.249	-0.184
CC(C)(C)CNCCS → CC(C)(C)CN=CCS + hydrogen, [H][H]	0.859	0.474
CC(C)(CCl)C1CCCCO1 + hydrogen chloride, Cl → CC(C)(C)C1CCCCO1 + chlorine, ClCl	1.281	1.248
CC(C)(C)C1CCCC(Cl)O1 + hydrogen chloride, Cl → CC(C)(C)C1CCCCO1 + chlorine, ClCl	1.501	1.471
ethane, CC + CC(C)C1CCCCO1 → CC(C)(C)C1CCCCO1 + methane, C	-0.195	-0.134
isobutane, CC(C)C + CC1CCCCO1 → CC(C)(C)C1CCCCO1 + methane, C	-0.153	-0.069